## Calculated isomers (isolated molecules, 298.15 K)

### C9H15NO (±2 kJ/mol)

isomer,enthalpy above the lowest of these (kJ/mol)
C#CCC[C@H](CC=O)N(C)C,250.5
CCC[C@H](C#N)CCC(C)=O,0.0

### C16H17BrN2O2 (±1.3 kJ/mol)

isomer,enthalpy above the lowest of these (kJ/mol)
O=C[C@H]1CC[C@@H](Br)[C@@H](OCc2nccc3ccccc23)N1,6.0
O=C[C@H]1CC[C@H](Br)[C@H](OCc2nccc3ccccc23)N1,0.7
O=C[C@H]1CC[C@@H](Br)[C@H](OCc2nccc3ccccc23)N1,0.0
O=C[C@H]1CC[C@H](Br)[C@@H](OCc2nccc3ccccc23)N1,9.0

### C14H28F2N4O2S2 (±1.4 kJ/mol)

isomer,enthalpy above the lowest of these (kJ/mol)
CN(C)[C@H]1[C@H](C(F)F)[C@H](C[C@H]2CNCS[C@@H]2S(N)(=O)=O)CC[C@@H]1N,0.0
CN(C)[C@H]1[C@H](C(F)F)[C@H](C[C@@H]2CNCS[C@@H]2S(N)(=O)=O)CC[C@@H]1N,4.4
CN(C)[C@H]1[C@H](C(F)F)[C@@H](C[C@H]2CNCS[C@H]2S(N)(=O)=O)CC[C@H]1N,10.1
CN(C)[C@H]1[C@H](C(F)F)[C@H](C[C@H]2CNCS[C@@H]2S(N)(=O)=O)CC[C@H]1N,7.8

### C4H7ClO4 (±1.7 kJ/mol)

isomer,enthalpy above the lowest of these (kJ/mol)
CO[C@H](O)C(=O)OCCl,130.0
O=C(O)C(O)(O)CCCl,21.7
O=C(O)COCOCCl,122.5
CC(=O)OCC(O)(O)Cl,30.1
O=C(O)CC(O)(O)CCl,0.0
O=C(C[C@H](O)CCl)OO,289.0
CO[C@](O)(CCl)C(=O)O,77.0
COCOC(=O)[C@H](O)Cl,124.6

### C12H19FN2O2 (±1.1 kJ/mol)

isomer,enthalpy above the lowest of these (kJ/mol)
CO[C@H]1C[C@H](C)C[C@H](Nc2c(N)coc2F)C1,0.0
CO[C@H]1C[C@@H](C)C[C@@H](Nc2c(N)coc2F)C1,1.7
CO[C@H]1C[C@@H](C)C[C@H](Nc2c(N)coc2F)C1,4.9
CO[C@H]1C[C@H](C)C[C@@H](Nc2c(N)coc2F)C1,6.4

### C8H9NO3S (±1 kJ/mol)

isomer,enthalpy above the lowest of these (kJ/mol)
O=C(O)CC/C(=N/O)c1cccs1,5.6
O=C(O)CC/C(=N\O)c1cccs1,0.0

### C4H6F3NO2 (±1.9 kJ/mol)

isomer,enthalpy above the lowest of these (kJ/mol)
NC[C@H]1O[C@@H]1OC(F)(F)F,149.7
CC(=N)OCOC(F)(F)F,55.0
O=C(CO)NCC(F)(F)F,0.0
NC(=O)COCC(F)(F)F,23.5
OC[C@H]1N[C@@H]1OC(F)(F)F,157.5
N=C(CO)OCC(F)(F)F,77.4
NCC(=O)OCC(F)(F)F,20.2
O=C(O)[C@H](CF)NC(F)F,26.9

### C5H11NOS (±0.8 kJ/mol)

isomer,enthalpy above the lowest of these (kJ/mol)
CN[C@]1(S)C[C@@H]1CO,0.0
CN[C@]1(S)C[C@H]1CO,7.1